Calculated conformers (gas phase, atoms numbered as in the SMILES, hydrogens last, machine-learned potential, ±0.4 kJ/mol)

**C[Si](C)(CC#CNO)c1noc2nnccc12**

conformer: shape | relative energy (kJ/mol)
1: C1-Si2-C4-C5 57°; C6-N7-O8-H27 121°; C1-Si2-C9-N10 138° | 0.0
2: C1-Si2-C4-C5 -170°; C6-N7-O8-H27 118°; C1-Si2-C9-N10 16° | 3.8
3: C1-Si2-C4-C5 70°; C6-N7-O8-H27 -117°; C1-Si2-C9-N10 38° | 6.6
4: C1-Si2-C4-C5 -62°; C6-N7-O8-H27 120°; C1-Si2-C9-N10 -120° | 7.8

**O=C(OCC1CC1)[C@@H](O)C(F)(F)F**

1: O1-C2-O3-C4 -6°; C2-O3-C4-C5 -94°; O3-C4-C5-C6 152°; O1-C2-C8-O9 -15°; C2-C8-O9-H22 18°; hydrogen bond O9-H···O1 2.06 Å | 0.0
2: O1-C2-O3-C4 -2°; C2-O3-C4-C5 177°; O3-C4-C5-C6 149°; O1-C2-C8-O9 -14°; C2-C8-O9-H22 17°; hydrogen bond O9-H···O1 2.06 Å | 1.7
3: O1-C2-O3-C4 -2°; C2-O3-C4-C5 176°; O3-C4-C5-C6 -82°; O1-C2-C8-O9 -13°; C2-C8-O9-H22 17°; hydrogen bond O9-H···O1 2.06 Å | 1.8
4: O1-C2-O3-C4 -3°; C2-O3-C4-C5 -177°; O3-C4-C5-C6 36°; O1-C2-C8-O9 -11°; C2-C8-O9-H22 14°; hydrogen bond O9-H···O1 2.05 Å | 5.0
5: O1-C2-O3-C4 4°; C2-O3-C4-C5 94°; O3-C4-C5-C6 -83°; O1-C2-C8-O9 153°; C2-C8-O9-H22 39° | 9.2

**CN(CC#N)[C@@]1(OC(F)(F)F)C[C@@H]1C(C)(C)C**

1: C1-N2-C3-C4 71°; C1-N2-C6-O7 56°; N2-C6-O7-C8 69°; C6-O7-C8-F9 160°; C12-C13-C14-C15 -143° | 0.0
2: C1-N2-C3-C4 -65°; C1-N2-C6-O7 -83°; N2-C6-O7-C8 70°; C6-O7-C8-F9 157°; C12-C13-C14-C15 100° | 0.9
3: C1-N2-C3-C4 59°; C1-N2-C6-O7 -79°; N2-C6-O7-C8 96°; C6-O7-C8-F9 80°; C12-C13-C14-C15 -25° | 1.9
4: C1-N2-C3-C4 64°; C1-N2-C6-O7 84°; N2-C6-O7-C8 57°; C6-O7-C8-F9 -88°; C12-C13-C14-C15 -20° | 3.4
5: C1-N2-C3-C4 -145°; C1-N2-C6-O7 -77°; N2-C6-O7-C8 98°; C6-O7-C8-F9 79°; C12-C13-C14-C15 -148° | 6.0

**CN(CC#N)[C@@]1(OC(F)(F)F)C[C@H]1C(C)(C)C**

1: C1-N2-C3-C4 66°; C1-N2-C6-O7 66°; N2-C6-O7-C8 -110°; C6-O7-C8-F9 156°; C12-C13-C14-C15 -74° | 0.0
2: C1-N2-C3-C4 -68°; C1-N2-C6-O7 -62°; N2-C6-O7-C8 -111°; C6-O7-C8-F9 157°; C12-C13-C14-C15 168° | 0.0
3: C1-N2-C3-C4 53°; C1-N2-C6-O7 -64°; N2-C6-O7-C8 -109°; C6-O7-C8-F9 156°; C12-C13-C14-C15 168° | 2.5
4: C1-N2-C3-C4 164°; C1-N2-C6-O7 67°; N2-C6-O7-C8 -110°; C6-O7-C8-F9 156°; C12-C13-C14-C15 -73° | 3.6
5: C1-N2-C3-C4 53°; C1-N2-C6-O7 -80°; N2-C6-O7-C8 105°; C6-O7-C8-F9 -41°; C12-C13-C14-C15 -74° | 3.6

**COCS(=O)(=O)NCC(=O)OC**

1: C1-O2-C3-S4 -88°; O2-C3-S4-O5 50°; C3-S4-N7-C8 63°; S4-N7-C8-C9 -92°; N7-C8-C9-O10 -16° | 0.0
2: C1-O2-C3-S4 90°; O2-C3-S4-O5 171°; C3-S4-N7-C8 -95°; S4-N7-C8-C9 -145°; N7-C8-C9-O10 5° | 7.2
3: C1-O2-C3-S4 90°; O2-C3-S4-O5 173°; C3-S4-N7-C8 92°; S4-N7-C8-C9 -85°; N7-C8-C9-O10 4° | 9.2
4: C1-O2-C3-S4 88°; O2-C3-S4-O5 173°; C3-S4-N7-C8 -97°; S4-N7-C8-C9 -68°; N7-C8-C9-O10 156° | 12.3

**CCO[C@@H](C(=O)NC=O)[C@@](C)(COC(F)(F)F)c1cscn1**

1: C1-C2-O3-C4 179°; C2-O3-C4-C5 68°; O3-C4-C5-O6 27°; C4-C5-N7-C8 -174°; C5-N7-C8-O9 176° | 0.0
2: C1-C2-O3-C4 177°; C2-O3-C4-C5 71°; O3-C4-C5-O6 33°; C4-C5-N7-C8 -11°; C5-N7-C8-O9 -170° | 16.1
3: C1-C2-O3-C4 161°; C2-O3-C4-C5 -72°; O3-C4-C5-O6 160°; C4-C5-N7-C8 -176°; C5-N7-C8-O9 -180° | 18.3
4: C1-C2-O3-C4 177°; C2-O3-C4-C5 69°; O3-C4-C5-O6 43°; C4-C5-N7-C8 5°; C5-N7-C8-O9 -178° | 24.5
5: C1-C2-O3-C4 81°; C2-O3-C4-C5 75°; O3-C4-C5-O6 17°; C4-C5-N7-C8 -179°; C5-N7-C8-O9 180°; hydrogen bond N7-H···O13 2.06 Å | 27.6